# Enthalpies of homolysis of NC(=O)C1=CC2C=CCC1C2, calculated (gas phase, 298.15 K, some bonds left out, machine-learned potential, ±0.02 eV)

bond	radicals formed	enthalpy of homolysis (eV)
C-N	amino radical, [NH2] + O=[C]C1=CC2C=CCC1C2	4.230
C-C	N[C]=O + [C]1=CC2C=CCC1C2	4.510
N-H	[NH]C(=O)C1=CC2C=CCC1C2 + hydrogen atom, [H]	4.785
C-H	NC(=O)C1=C[C]2C=CCC1C2 + hydrogen atom, [H]	4.503
C-H	NC(=O)C1=CC2[C]=CCC1C2 + hydrogen atom, [H]	4.781
C-H	NC(=O)C1=CC2C=[C]CC1C2 + hydrogen atom, [H]	4.728
C-H	NC(=O)C1=CC2C=C[CH]C1C2 + hydrogen atom, [H]	3.658
C-H	NC(=O)C1=CC2C=CC[C]1C2 + hydrogen atom, [H]	4.447
C-H	NC(=O)C1=CC2[CH]C1CC=C2 + hydrogen atom, [H]	4.455